Proton affinities, computed (isolated molecules, 298.15 K, ±3 kJ/mol):

C#CCNS(=O)(=O)c1cccc(Br)c1

ion formed: atom, proton affinity (kJ/mol)
C#CCNS(=O)(=[OH+])c1cccc(Br)c1: O, 807.9

C#CCNS(=O)(=O)c1cccc(C#C)c1

C#CCNS(=O)(=[OH+])c1cccc(C#C)c1: O, 815.8

C#CCNS(=O)(=O)c1cccc(C#N)c1

C#CCNS(=O)(=O)c1cccc(C#[NH+])c1: N, 804.5
C#CCNS(=O)(=[OH+])c1cccc(C#N)c1: O, 793.0

C#CCNS(=O)(=O)c1cccc(C(=O)O)c1

C#CCNS(=O)(=O)c1cccc(C(O)=[OH+])c1: O, 809.7
C#CCNS(=O)(=[OH+])c1cccc(C(=O)O)c1: O, 807.8

C#CCNS(=O)(=O)c1cccc(C(=O)OC)c1

C#CCNS(=O)(=O)c1cccc(C(=[OH+])OC)c1: O, 833.4
C#CCNS(=O)(=[OH+])c1cccc(C(=O)OC)c1: O, 827.8
C#CCNS(=O)(=O)c1cccc(C(=O)[OH+]C)c1: O, 741.8

C#CCNS(=O)(=O)c1cccc(C(C)(C)C)c1

C#CCNS(=O)(=[OH+])c1cccc(C(C)(C)C)c1: O, 832.1

C#CCNS(=O)(=O)c1cccc(C(C)=O)c1

C#CCNS(=O)(=O)c1cccc(C(C)=[OH+])c1: O, 840.5
C#CCNS(=O)(=[OH+])c1cccc(C(C)=O)c1: O, 817.0

C#CCNS(=O)(=O)c1cccc(C(C)C)c1

C#CCNS(=O)(=[OH+])c1cccc(C(C)C)c1: O, 837.9